Proton affinities of BrC1C=CCOO1, computed (gas phase, 298.15 K, ±0.4 kcal/mol):

| ion formed | atom | proton affinity (kcal/mol) |
| --- | --- | --- |
| BrC1C=CC[OH+]O1 | O | 176.9 |
| BrC1C=CCO[OH+]1 | O | 173.8 |